**Calculated tautomeric equilibria (isolated molecules, 298.15 K, ±0.5 kcal/mol)**

| tautomer A | tautomer B | ΔH (A to B) (kcal/mol) | ΔG (A to B) (kcal/mol) |
| --- | --- | --- | --- |
| CN(CN)C(O)=CBr | CN(CN)C(=O)CBr | -19.7 | -20.5 |
| CN(CN)C(O)=CC(F)(F)F | CN(CN)C(=O)CC(F)(F)F | -18.5 | -18.7 |
| CN(CN)C(=O)C=C(N)O | CN(CN)C(=O)CC(N)=O | -7.0 | -8.1 |
| CN(CN)C(O)=CC(N)=O | CN(CN)C(=O)CC(N)=O | -6.6 | -7.8 |
| CN(CN)C(=O)CC(=N)O | CN(CN)C(=O)CC(N)=O | -12.1 | -12.6 |
| CN(CN)C(O)=CC(=N)O | CN(CN)C(=O)CC(N)=O | -21.4 | -22.9 |